# Binding of pairs of molecules, calculated (isolated molecules, best geometry found, against the relaxed molecules far apart, from a machine-learned potential, ±0.4 kJ/mol)

| pair | energy gained on contact (kJ/mol) | closest contact |
| --- | --- | --- |
| CCOCOC with C=O (formaldehyde) | 11.9 | O···H 2.34 Å |
| C[C@@H](C=O)N=O with CCl (chloromethane) | 13.7 | O···H 2.37 Å |
| C=C[C@@H](F)Cl with CCO (ethanol) | 20.5 | H···O 2.50 Å |
| C[C@@H](S)CO with CC#N (acetonitrile) | 24.3 | H···N 2.03 Å |
| CCCC(O)O with Cl (hydrogen chloride) | 26.9 | O···H 1.81 Å |
| C[S@@](=O)CBr with CC=O (acetaldehyde) | 32.5 | H···O 2.34 Å |

20
CCOCOC and C=O, energy gained on contact 11.9 kJ/mol
C 0.27 -1.28 -1.60
C -1.06 -0.64 -1.27
O -1.46 -0.89 0.08
C -1.12 0.12 0.98
O 0.25 0.17 1.28
C 0.69 -0.98 1.98
H 0.49 -1.13 -2.66
H 0.24 -2.35 -1.40
H 1.07 -0.83 -1.01
H -1.03 0.44 -1.44
H -1.85 -1.07 -1.89
H -1.36 1.10 0.57
H -1.69 -0.09 1.88
H 0.57 -1.88 1.38
H 1.74 -0.83 2.22
H 0.13 -1.10 2.91
C 1.04 2.81 -0.49
O 0.09 2.72 -1.22
H 1.81 3.59 -0.64
H 1.19 2.11 0.35

16
C[C@@H](C=O)N=O and CCl, energy gained on contact 13.7 kJ/mol
C -1.15 0.38 1.38
C -1.55 0.60 -0.08
C -0.58 -0.12 -0.99
O 0.22 0.46 -1.68
N -2.89 -0.05 -0.24
O -3.79 0.75 -0.27
H -1.86 0.88 2.03
H -1.14 -0.68 1.62
H -0.15 0.78 1.55
H -1.62 1.65 -0.34
H -0.64 -1.22 -0.97
C 3.12 -0.63 -0.52
Cl 2.11 -1.28 0.80
H 3.77 0.12 -0.10
H 3.69 -1.45 -0.94
H 2.46 -0.20 -1.26

18
C=C[C@@H](F)Cl and CCO, energy gained on contact 20.5 kJ/mol
C -1.84 -1.96 0.58
C -2.21 -1.50 -0.62
C -1.21 -1.02 -1.61
F -1.41 -1.62 -2.82
Cl -1.38 0.75 -1.85
H -0.80 -2.00 0.87
H -2.58 -2.30 1.29
H -3.24 -1.44 -0.93
H -0.18 -1.19 -1.29
C 1.95 2.11 1.16
C 1.83 0.89 0.26
O 0.77 0.03 0.67
H 2.79 2.73 0.85
H 2.11 1.80 2.19
H 1.05 2.71 1.12
H 2.73 0.28 0.31
H 1.68 1.20 -0.78
H -0.05 0.53 0.60